**Bond strengths, computed (isolated molecules, 298.15 K, some bonds left out, from a machine-learned potential, ±2 kJ/mol)**

NC(=O)N1CCN(Br)CC1

bond: radicals formed | bond dissociation enthalpy (kJ/mol)
Br-N: NC(=O)N1CC[N]CC1 + bromine atom, [Br] | 200.6
C-N: N[C]=O + BrN1CC[N]CC1 | 373.7
C-H: NC(=O)N1[CH]CN(Br)CC1 + hydrogen atom, [H] | 389.9
C-N: amino radical, [NH2] + O=[C]N1CCN(Br)CC1 | 397.6
N-H: [NH]C(=O)N1CCN(Br)CC1 + hydrogen atom, [H] | 446.8

NC(=O)N1CCN(C2CC2)CC1

C-N: N[C]=O + C1CN(C2CC2)CC[N]1 | 374.3
C-N: NC(=O)N1CC[N]CC1 + [CH]1CC1 | 383.3
C-N: amino radical, [NH2] + O=[C]N1CCN(C2CC2)CC1 | 394.5
C-H: NC(=O)N1C[CH]N(C2CC2)CC1 + hydrogen atom, [H] | 394.5
C-H: NC(=O)N1[CH]CN(C2CC2)CC1 + hydrogen atom, [H] | 395.3
C-H: NC(=O)N1CCN([C]2CC2)CC1 + hydrogen atom, [H] | 418.8
N-H: [NH]C(=O)N1CCN(C2CC2)CC1 + hydrogen atom, [H] | 444.7
C-H: NC(=O)N1CCN(C2[CH]C2)CC1 + hydrogen atom, [H] | 458.4

NC(=O)N1CCN(C=O)CC1

C-N: N[C]=O + O=CN1CC[N]CC1 | 374.0
C-N: NC(=O)N1CC[N]CC1 + formyl radical, [CH]=O | 393.1
C-H: NC(=O)N1C[CH]N(C=O)CC1 + hydrogen atom, [H] | 395.4
C-H: NC(=O)N1[CH]CN(C=O)CC1 + hydrogen atom, [H] | 395.5
C-H: NC(=O)N1CCN([C]=O)CC1 + hydrogen atom, [H] | 395.7
C-N: amino radical, [NH2] + O=[C]N1CCN(C=O)CC1 | 398.7
N-H: [NH]C(=O)N1CCN(C=O)CC1 + hydrogen atom, [H] | 448.4

NC(=O)N1CCN(CO)CC1

C-N: NC(=O)N1CC[N]CC1 + [CH2]O | 343.4
C-N: N[C]=O + OCN1CC[N]CC1 | 374.9
C-O: [CH2]N1CCN(C(N)=O)CC1 + hydroxyl radical, [OH] | 380.4
C-N: amino radical, [NH2] + O=[C]N1CCN(CO)CC1 | 395.7
C-H: NC(=O)N1[CH]CN(CO)CC1 + hydrogen atom, [H] | 396.0
C-H: NC(=O)N1C[CH]N(CO)CC1 + hydrogen atom, [H] | 398.4
C-H: NC(=O)N1CCN([CH]O)CC1 + hydrogen atom, [H] | 399.1
O-H: NC(=O)N1CCN(C[O])CC1 + hydrogen atom, [H] | 440.1
N-H: [NH]C(=O)N1CCN(CO)CC1 + hydrogen atom, [H] | 445.7

NC(=O)N1CCN(Cc2ccccc2)CC1

C-N: NC(=O)N1CC[N]CC1 + benzyl radical, [CH2]c1ccccc1 | 291.1
C-H: NC(=O)N1CCN([CH]c2ccccc2)CC1 + hydrogen atom, [H] | 356.0
C-N: N[C]=O + c1ccc(CN2CC[N]CC2)cc1 | 374.9
C-H: NC(=O)N1[CH]CN(Cc2ccccc2)CC1 + hydrogen atom, [H] | 387.7
C-H: NC(=O)N1C[CH]N(Cc2ccccc2)CC1 + hydrogen atom, [H] | 390.6
C-N: amino radical, [NH2] + O=[C]N1CCN(Cc2ccccc2)CC1 | 395.0
C-C: [CH2]N1CCN(C(N)=O)CC1 + phenyl radical, [c]1ccccc1 | 401.9
N-H: [NH]C(=O)N1CCN(Cc2ccccc2)CC1 + hydrogen atom, [H] | 445.2
C-H: NC(=O)N1CCN(Cc2c[c]ccc2)CC1 + hydrogen atom, [H] | 470.5
C-H: NC(=O)N1CCN(Cc2cc[c]cc2)CC1 + hydrogen atom, [H] | 472.0
C-H: NC(=O)N1CCN(Cc2[c]cccc2)CC1 + hydrogen atom, [H] | 472.4

NC(=O)N1CCN(S)CC1

N-S: NC(=O)N1CC[N]CC1 + sulfanyl radical, [SH] | 260.1
S-H: NC(=O)N1CCN([S])CC1 + hydrogen atom, [H] | 294.7
C-N: N[C]=O + SN1CC[N]CC1 | 373.0
C-H: NC(=O)N1[CH]CN(S)CC1 + hydrogen atom, [H] | 386.7
C-N: amino radical, [NH2] + O=[C]N1CCN(S)CC1 | 395.3
C-H: NC(=O)N1C[CH]N(S)CC1 + hydrogen atom, [H] | 405.4
N-H: [NH]C(=O)N1CCN(S)CC1 + hydrogen atom, [H] | 444.7

NCN1CCN(Br)CC1

Br-N: NCN1CC[N]CC1 + bromine atom, [Br] | 204.8
C-N: [CH2]N + BrN1CC[N]CC1 | 323.5
C-N: amino radical, [NH2] + [CH2]N1CCN(Br)CC1 | 339.0
C-H: N[CH]N1CCN(Br)CC1 + hydrogen atom, [H] | 386.4
C-H: NCN1[CH]CN(Br)CC1 + hydrogen atom, [H] | 389.5
N-H: [NH]CN1CCN(Br)CC1 + hydrogen atom, [H] | 422.9

NCN1CCN(C(F)(F)F)CC1

C-N: [CH2]N + FC(F)(F)N1CC[N]CC1 | 325.5
C-N: amino radical, [NH2] + [CH2]N1CCN(C(F)(F)F)CC1 | 339.3
C-H: N[CH]N1CCN(C(F)(F)F)CC1 + hydrogen atom, [H] | 386.6
C-H: NCN1[CH]CN(C(F)(F)F)CC1 + hydrogen atom, [H] | 388.6
C-H: NCN1C[CH]N(C(F)(F)F)CC1 + hydrogen atom, [H] | 403.4
C-N: NCN1CC[N]CC1 + F[C](F)F | 408.4
N-H: [NH]CN1CCN(C(F)(F)F)CC1 + hydrogen atom, [H] | 422.7
C-F: NCN1CCN([C](F)F)CC1 + fluorine atom, [F] | 523.8